A relaxed molecule: calculated positions (Å); atoms in the order of the SMILES, hydrogens last

CONC(=S)NC(N)=O:

C1: at (2.02, 1.76, 0.78)
O2: at (0.93, 1.04, 1.35)
N3: at (1.09, -0.32, 1.05)
C4: at (0.06, -0.94, 0.37)
S5: at (-0.01, -2.59, 0.40)
N6: at (-0.74, -0.06, -0.28)
C7: at (-1.83, -0.23, -1.17)
N8: at (-2.14, -1.49, -1.51)
O9: at (-2.39, 0.77, -1.56)
H10: at (2.96, 1.44, 1.21)
H11: at (2.04, 1.63, -0.31)
H12: at (1.83, 2.80, 1.03)
H13: at (1.39, -0.85, 1.86)
H14: at (-0.59, 0.91, -0.06)
H15: at (-1.67, -2.27, -1.08)
H16: at (-2.95, -1.61, -2.09)